Calculated proton affinities (gas phase, 298.15 K, from a machine-learned potential, ±0.02 eV)

CCOc1cnco1:

ion formed,atom,proton affinity (eV)
CCOc1c[nH+]co1,N,9.373
CC[OH+]c1cnco1,O,7.612

COc1nc(S)no1:

ion formed,atom,proton affinity (eV)
COc1[nH+]c(S)no1,N,8.900
COc1nc(S)[nH+]o1,N,8.794
COc1nc([SH2+])no1,S,7.499
C[OH+]c1nc(S)no1,O,6.883

NCC1CCN(CO)C1:

ion formed,atom,proton affinity (eV)
NCC1CC[NH+](CO)C1,N,10.353
[NH3+]CC1CCN(CO)C1,N,10.144